## Bond dissociation enthalpy by substituent (calculated, gas phase, 298.15 K, ±0.6 kcal/mol)

{"substituent": "dimethylamino", "molecule": "CN(C)c1ccc2cc(S(C)(=O)=O)oc2c1", "product": "CN(C)c1ccc2[c]c(S(C)(=O)=O)oc2c1 + [H]", "bond_dissociation_enthalpy_kcal_per_mol": 121.5}
{"substituent": "amino", "molecule": "CS(=O)(=O)c1cc2ccc(N)cc2o1", "product": "CS(=O)(=O)c1[c]c2ccc(N)cc2o1 + [H]", "bond_dissociation_enthalpy_kcal_per_mol": 121.6}
{"substituent": "tert-butyl", "molecule": "CC(C)(C)c1ccc2cc(S(C)(=O)=O)oc2c1", "product": "CC(C)(C)c1ccc2[c]c(S(C)(=O)=O)oc2c1 + [H]", "bond_dissociation_enthalpy_kcal_per_mol": 121.7}
{"substituent": "aminomethyl", "molecule": "CS(=O)(=O)c1cc2ccc(CN)cc2o1", "product": "CS(=O)(=O)c1[c]c2ccc(CN)cc2o1 + [H]", "bond_dissociation_enthalpy_kcal_per_mol": 121.7}
{"substituent": "methoxy", "molecule": "COc1ccc2cc(S(C)(=O)=O)oc2c1", "product": "COc1ccc2[c]c(S(C)(=O)=O)oc2c1 + [H]", "bond_dissociation_enthalpy_kcal_per_mol": 121.7}
{"substituent": "isopropyl", "molecule": "CC(C)c1ccc2cc(S(C)(=O)=O)oc2c1", "product": "CC(C)c1ccc2[c]c(S(C)(=O)=O)oc2c1 + [H]", "bond_dissociation_enthalpy_kcal_per_mol": 121.7}
{"substituent": "ethyl", "molecule": "CCc1ccc2cc(S(C)(=O)=O)oc2c1", "product": "CCc1ccc2[c]c(S(C)(=O)=O)oc2c1 + [H]", "bond_dissociation_enthalpy_kcal_per_mol": 121.7}
{"substituent": "acetamido", "molecule": "CC(=O)Nc1ccc2cc(S(C)(=O)=O)oc2c1", "product": "CC(=O)Nc1ccc2[c]c(S(C)(=O)=O)oc2c1 + [H]", "bond_dissociation_enthalpy_kcal_per_mol": 121.7}
{"substituent": "cyclopropyl", "molecule": "CS(=O)(=O)c1cc2ccc(C3CC3)cc2o1", "product": "CS(=O)(=O)c1[c]c2ccc(C3CC3)cc2o1 + [H]", "bond_dissociation_enthalpy_kcal_per_mol": 121.8}
{"substituent": "methyl", "molecule": "Cc1ccc2cc(S(C)(=O)=O)oc2c1", "product": "Cc1ccc2[c]c(S(C)(=O)=O)oc2c1 + [H]", "bond_dissociation_enthalpy_kcal_per_mol": 121.8}
{"substituent": "hydroxy", "molecule": "CS(=O)(=O)c1cc2ccc(O)cc2o1", "product": "CS(=O)(=O)c1[c]c2ccc(O)cc2o1 + [H]", "bond_dissociation_enthalpy_kcal_per_mol": 121.8}
{"substituent": "methylthio", "molecule": "CSc1ccc2cc(S(C)(=O)=O)oc2c1", "product": "CSc1ccc2[c]c(S(C)(=O)=O)oc2c1 + [H]", "bond_dissociation_enthalpy_kcal_per_mol": 121.8}
{"substituent": "vinyl", "molecule": "C=Cc1ccc2cc(S(C)(=O)=O)oc2c1", "product": "C=Cc1ccc2[c]c(S(C)(=O)=O)oc2c1 + [H]", "bond_dissociation_enthalpy_kcal_per_mol": 121.8}
{"substituent": "H", "molecule": "CS(=O)(=O)c1cc2ccccc2o1", "product": "CS(=O)(=O)c1[c]c2ccccc2o1 + [H]", "bond_dissociation_enthalpy_kcal_per_mol": 121.9}
{"substituent": "hydroxymethyl", "molecule": "CS(=O)(=O)c1cc2ccc(CO)cc2o1", "product": "CS(=O)(=O)c1[c]c2ccc(CO)cc2o1 + [H]", "bond_dissociation_enthalpy_kcal_per_mol": 121.9}
{"substituent": "mercapto", "molecule": "CS(=O)(=O)c1cc2ccc(S)cc2o1", "product": "CS(=O)(=O)c1[c]c2ccc(S)cc2o1 + [H]", "bond_dissociation_enthalpy_kcal_per_mol": 121.9}
{"substituent": "acetoxy", "molecule": "CC(=O)Oc1ccc2cc(S(C)(=O)=O)oc2c1", "product": "CC(=O)Oc1ccc2[c]c(S(C)(=O)=O)oc2c1 + [H]", "bond_dissociation_enthalpy_kcal_per_mol": 121.9}
{"substituent": "fluoro", "molecule": "CS(=O)(=O)c1cc2ccc(F)cc2o1", "product": "CS(=O)(=O)c1[c]c2ccc(F)cc2o1 + [H]", "bond_dissociation_enthalpy_kcal_per_mol": 122.0}
{"substituent": "ethynyl", "molecule": "C#Cc1ccc2cc(S(C)(=O)=O)oc2c1", "product": "C#Cc1ccc2[c]c(S(C)(=O)=O)oc2c1 + [H]", "bond_dissociation_enthalpy_kcal_per_mol": 122.0}
{"substituent": "methoxycarbonyl", "molecule": "COC(=O)c1ccc2cc(S(C)(=O)=O)oc2c1", "product": "COC(=O)c1ccc2[c]c(S(C)(=O)=O)oc2c1 + [H]", "bond_dissociation_enthalpy_kcal_per_mol": 122.0}
{"substituent": "acetyl", "molecule": "CC(=O)c1ccc2cc(S(C)(=O)=O)oc2c1", "product": "CC(=O)c1ccc2[c]c(S(C)(=O)=O)oc2c1 + [H]", "bond_dissociation_enthalpy_kcal_per_mol": 122.0}
{"substituent": "carbamoyl", "molecule": "CS(=O)(=O)c1cc2ccc(C(N)=O)cc2o1", "product": "CS(=O)(=O)c1[c]c2ccc(C(N)=O)cc2o1 + [H]", "bond_dissociation_enthalpy_kcal_per_mol": 122.0}
{"substituent": "chloro", "molecule": "CS(=O)(=O)c1cc2ccc(Cl)cc2o1", "product": "CS(=O)(=O)c1[c]c2ccc(Cl)cc2o1 + [H]", "bond_dissociation_enthalpy_kcal_per_mol": 122.0}
{"substituent": "bromo", "molecule": "CS(=O)(=O)c1cc2ccc(Br)cc2o1", "product": "CS(=O)(=O)c1[c]c2ccc(Br)cc2o1 + [H]", "bond_dissociation_enthalpy_kcal_per_mol": 122.1}
{"substituent": "carboxy", "molecule": "CS(=O)(=O)c1cc2ccc(C(=O)O)cc2o1", "product": "CS(=O)(=O)c1[c]c2ccc(C(=O)O)cc2o1 + [H]", "bond_dissociation_enthalpy_kcal_per_mol": 122.1}
{"substituent": "formyl", "molecule": "CS(=O)(=O)c1cc2ccc(C=O)cc2o1", "product": "CS(=O)(=O)c1[c]c2ccc(C=O)cc2o1 + [H]", "bond_dissociation_enthalpy_kcal_per_mol": 122.2}
{"substituent": "trifluoromethyl", "molecule": "CS(=O)(=O)c1cc2ccc(C(F)(F)F)cc2o1", "product": "CS(=O)(=O)c1[c]c2ccc(C(F)(F)F)cc2o1 + [H]", "bond_dissociation_enthalpy_kcal_per_mol": 122.2}
{"substituent": "methylsulfonyl", "molecule": "CS(=O)(=O)c1ccc2cc(S(C)(=O)=O)oc2c1", "product": "CS(=O)(=O)c1ccc2[c]c(S(C)(=O)=O)oc2c1 + [H]", "bond_dissociation_enthalpy_kcal_per_mol": 122.3}
{"substituent": "cyano", "molecule": "CS(=O)(=O)c1cc2ccc(C#N)cc2o1", "product": "CS(=O)(=O)c1[c]c2ccc(C#N)cc2o1 + [H]", "bond_dissociation_enthalpy_kcal_per_mol": 122.3}
{"substituent": "nitro", "molecule": "CS(=O)(=O)c1cc2ccc([N+](=O)[O-])cc2o1", "product": "CS(=O)(=O)c1[c]c2ccc([N+](=O)[O-])cc2o1 + [H]", "bond_dissociation_enthalpy_kcal_per_mol": 122.4}